Conformers, calculated (isolated molecules, atoms numbered as in the SMILES, hydrogens last, from a machine-learned potential, ±0.1 kcal/mol)

**CC(=O)Nc1ccc2ccc(S)nc2c1**

conformer  shape                                                        relative energy (kcal/mol)
1          C1-C2-N4-C5 178°; C2-N4-C5-C6 3°; C10-C11-S12-H24 180°       0.00
2          C1-C2-N4-C5 -179°; C2-N4-C5-C6 -179°; C10-C11-S12-H24 -180°  0.46
3          C1-C2-N4-C5 -178°; C2-N4-C5-C6 178°; C10-C11-S12-H24 180°    0.49
4          C1-C2-N4-C5 176°; C2-N4-C5-C6 2°; C10-C11-S12-H24 -1°        0.97
5          C1-C2-N4-C5 0°; C2-N4-C5-C6 179°; C10-C11-S12-H24 179°       3.10

**CN(C)CC(=O)OCC(F)(F)F**

conformer  shape                                                                                        relative energy (kcal/mol)
1          C1-N2-C4-C5 -65°; N2-C4-C5-O6 -1°; C4-C5-O7-C8 180°; C5-O7-C8-C9 -179°; O7-C8-C9-F10 -61°    0.00
2          C1-N2-C4-C5 64°; N2-C4-C5-O6 1°; C4-C5-O7-C8 177°; C5-O7-C8-C9 -103°; O7-C8-C9-F10 179°      0.04
3          C1-N2-C4-C5 -167°; N2-C4-C5-O6 3°; C4-C5-O7-C8 -179°; C5-O7-C8-C9 -178°; O7-C8-C9-F10 -180°  0.55
4          C1-N2-C4-C5 -71°; N2-C4-C5-O6 0°; C4-C5-O7-C8 -177°; C5-O7-C8-C9 102°; O7-C8-C9-F10 -178°    0.58
5          C1-N2-C4-C5 -62°; N2-C4-C5-O6 -80°; C4-C5-O7-C8 -176°; C5-O7-C8-C9 177°; O7-C8-C9-F10 180°   0.82

**COCCc1cccc(-c2cccs2)c1**

conformer  shape                                                                       relative energy (kcal/mol)
1          C1-O2-C3-C4 179°; O2-C3-C4-C5 179°; C3-C4-C5-C6 -92°; C8-C9-C10-C11 27°     0.00
2          C1-O2-C3-C4 179°; O2-C3-C4-C5 180°; C3-C4-C5-C6 97°; C8-C9-C10-C11 28°      0.00
3          C1-O2-C3-C4 -180°; O2-C3-C4-C5 179°; C3-C4-C5-C6 93°; C8-C9-C10-C11 -152°   0.04
4          C1-O2-C3-C4 -180°; O2-C3-C4-C5 -179°; C3-C4-C5-C6 82°; C8-C9-C10-C11 -153°  0.06
5          C1-O2-C3-C4 -175°; O2-C3-C4-C5 69°; C3-C4-C5-C6 99°; C8-C9-C10-C11 155°     0.20

**C[C@@H]1S[C@@H](C(=O)Nc2ccncn2)C[C@@H]1Cl**

conformer  shape                                                relative energy (kcal/mol)
1          S3-C4-C5-O6 -161°; C4-C5-N7-C8 175°; C5-N7-C8-C9 0°  0.00
2          S3-C4-C5-O6 100°; C4-C5-N7-C8 173°; C5-N7-C8-C9 4°   0.83
3          S3-C4-C5-O6 100°; C4-C5-N7-C8 176°; C5-N7-C8-C9 3°   0.84
4          S3-C4-C5-O6 102°; C4-C5-N7-C8 175°; C5-N7-C8-C9 4°   1.07
5          S3-C4-C5-O6 134°; C4-C5-N7-C8 -179°; C5-N7-C8-C9 6°  1.56